**Geometry and vibrations (calculated, isolated molecules, Å, at the energy minimum)**

NCC/C=C/CC(=O)O, C6H11NO2:

20
C6H11NO2
N -0.5017 -1.0726 2.0123
C 0.9011 -0.7267 2.2095
C 1.1762 0.6611 1.6312
C 1.0124 0.6476 0.1447
C -0.0875 1.0528 -0.4872
C -0.3139 0.8703 -1.9522
C -1.2950 -0.2441 -2.2222
O -1.6808 -1.0526 -1.4193
O -1.6938 -0.2536 -3.5103
H -0.7228 -1.1151 1.0236
H -0.6992 -1.9855 2.3977
H 1.6005 -1.4435 1.7592
H 1.1009 -0.7113 3.2812
H 2.1881 0.9684 1.9000
H 0.4735 1.3650 2.0780
H 1.8119 0.1922 -0.4345
H -0.9038 1.4757 0.0880
H -0.6889 1.7726 -2.4357
H 0.6148 0.6048 -2.4611
H -2.2920 -1.0056 -3.6029

Frequencies (harmonic, cm-1): 36, 48, 77, 109, 173, 231, 304, 312, 375, 376, 475, 510, 560, 635, 673, 809, 850, 884, 895, 919, 936, 993, 1000, 1098, 1118, 1136, 1162, 1172, 1200, 1246, 1302, 1328, 1337, 1350, 1371, 1409, 1423, 1463, 1485, 1520, 1664, 1730, 1812, 2967, 3044, 3055, 3074, 3098, 3101, 3126, 3159, 3491, 3585, 3772
Zero-point energy: 448.5 kJ/mol
Entropy at 298.15 K (vibrations below 60 cm^-1 counted as 60): 417.0 J/(mol K)
Rotational constants (GHz): 3.247, 0.802, 0.674

Nc1ncc(O)cn1, C4H5N3O:

13
C4H5N3O
N 0.7978 -2.3915 -0.6595
C 0.3653 -1.1304 -0.3391
N 0.1581 -0.2879 -1.3599
C -0.2015 0.9493 -1.0403
C -0.3600 1.3575 0.2778
O -0.7312 2.6470 0.5288
C -0.1345 0.4002 1.2523
N 0.2271 -0.8477 0.9582
H 0.6180 -2.6789 -1.6039
H 0.6668 -3.0849 0.0539
H -0.3746 1.6460 -1.8504
H -0.7801 2.7831 1.4773
H -0.2511 0.6381 2.3048

Frequencies (harmonic, cm-1): 130, 248, 328, 378, 418, 428, 470, 472, 516, 535, 659, 796, 811, 890, 933, 969, 1051, 1078, 1184, 1250, 1303, 1327, 1380, 1468, 1505, 1624, 1634, 1668, 3144, 3183, 3603, 3729, 3842
Zero-point energy: 256.9 kJ/mol
Entropy at 298.15 K (vibrations below 60 cm^-1 counted as 60): 337.5 J/(mol K)
Rotational constants (GHz): 5.958, 1.597, 1.260